**Bond dissociation enthalpy by substituent (computed, isolated molecules, 298.15 K, machine-learned potential, ±0.5 kcal/mol)**

substituent     molecule               product                         bond dissociation enthalpy (kcal/mol)
methyl          CSC1CCN(C)C1           CSC1C[CH]N(C)C1 + [H]           91.3
cyclopropyl     CSC1CCN(C2CC2)C1       CSC1C[CH]N(C2CC2)C1 + [H]       91.8
amino           CSC1CCN(N)C1           CSC1C[CH]N(N)C1 + [H]           92.3
mercapto        CSC1CCN(S)C1           CSC1C[CH]N(S)C1 + [H]           93.0
cyano           CSC1CCN(C#N)C1         CSC1C[CH]N(C#N)C1 + [H]         93.3
methylsulfonyl  CSC1CCN(S(C)(=O)=O)C1  CSC1C[CH]N(S(C)(=O)=O)C1 + [H]  93.8
hydroxy         CSC1CCN(O)C1           CSC1C[CH]N(O)C1 + [H]           94.2
methoxy         CON1CCC(SC)C1          CON1[CH]CC(SC)C1 + [H]          94.2